# Electron affinities of radicals, computed (gas phase, 298.15 K, ±0.6 kcal/mol)

radical	anion	electron affinity (kcal/mol)
[CH2]C(=O)Nc1c[nH]c2cc(Br)ccc12	[CH2-]C(=O)Nc1c[nH]c2cc(Br)ccc12	43.6
CC(=O)[N]c1c[nH]c2cc(Br)ccc12	CC(=O)[N-]c1c[nH]c2cc(Br)ccc12	58.0
C=Cc1ccc2c(c1)[N]C=C2SC	C=Cc1ccc2c(SC)c[n-]c2c1	58.9
CC(=O)NC1=C[N]c2cc(Br)ccc21	CC(=O)Nc1c[n-]c2cc(Br)ccc12	64.9